Calculated acidities (isolated molecules, 298.15 K, ±1.8 kJ/mol)

N#Cc1nn[nH]n1

ion formed: atom | deprotonation enthalpy (kJ/mol)
N#Cc1nn[n-]n1: N | 1307

N#Cc1nnc(N)[nH]1

N#Cc1nnc(N)[n-]1: N | 1338
N#Cc1nnc([NH-])[nH]1: N | 1420

N#Cc1nnc[nH]1

N#Cc1nnc[n-]1: N | 1331

N#Cc1nnn[nH]1

N#Cc1nnn[n-]1: N | 1295

N#Cc1nnncc1N

N#Cc1nnncc1[NH-]: N | 1371